**Conformers, calculated (isolated molecules, atoms numbered as in the SMILES, hydrogens last, ±0.004 eV)**

CN[C@@](CN)(CCc1nnno1)[C@@H]1C[C@@H]2CC[C@@H](N(C)C)C[C@H]2S1

conformer: shape, relative energy (eV)
- 1: C1-N2-C3-C4 -58°; N2-C3-C4-N5 -37°; C3-C4-N5-H31 -73°; N2-C3-C6-C7 56°; C3-C6-C7-C8 -172°; C14 on C15 equatorial; N19 on C18 equatorial; S24 on C23 equatorial, 0.000
- 2: C1-N2-C3-C4 30°; N2-C3-C4-N5 179°; C3-C4-N5-H31 -72°; N2-C3-C6-C7 -58°; C3-C6-C7-C8 -84°; C14 on C15 equatorial; N19 on C18 equatorial; S24 on C23 equatorial, 0.030
- 3: C1-N2-C3-C4 -56°; N2-C3-C4-N5 -45°; C3-C4-N5-H31 179°; N2-C3-C6-C7 49°; C3-C6-C7-C8 90°; C14 on C15 equatorial; N19 on C18 equatorial; S24 on C23 equatorial, 0.036
- 4: C1-N2-C3-C4 -178°; N2-C3-C4-N5 36°; C3-C4-N5-H31 -85°; N2-C3-C6-C7 -55°; C3-C6-C7-C8 -179°; C14 on C15 equatorial; N19 on C18 equatorial; S24 on C23 equatorial, 0.037
- 5: C1-N2-C3-C4 -179°; N2-C3-C4-N5 56°; C3-C4-N5-H31 -44°; N2-C3-C6-C7 -158°; C3-C6-C7-C8 -177°; C14 on C15 equatorial; N19 on C18 equatorial; S24 on C23 equatorial, 0.117

CN[C@@](CN)(CCc1nnno1)[C@@H]1C[C@@H]2CC[C@H](N(C)C)C[C@H]2S1

- 1: C1-N2-C3-C4 58°; N2-C3-C4-N5 -83°; C3-C4-N5-H31 -81°; N2-C3-C6-C7 -69°; C3-C6-C7-C8 60°; C14 on C15 equatorial; N19 on C18 axial; S24 on C23 equatorial, 0.000
- 2: C1-N2-C3-C4 68°; N2-C3-C4-N5 53°; C3-C4-N5-H31 -52°; N2-C3-C6-C7 -48°; C3-C6-C7-C8 174°; C14 on C15 equatorial; N19 on C18 axial; S24 on C23 equatorial, 0.109
- 3: C1-N2-C3-C4 176°; N2-C3-C4-N5 166°; C3-C4-N5-H31 160°; N2-C3-C6-C7 -57°; C3-C6-C7-C8 78°; C14 on C15 equatorial; N19 on C18 axial; S24 on C23 equatorial, 0.132
- 4: C1-N2-C3-C4 -179°; N2-C3-C4-N5 49°; C3-C4-N5-H31 -176°; N2-C3-C6-C7 -56°; C3-C6-C7-C8 -86°, 0.147
- 5: C1-N2-C3-C4 170°; N2-C3-C4-N5 -65°; C3-C4-N5-H31 161°; N2-C3-C6-C7 -61°; C3-C6-C7-C8 166°, 0.215

CN[C@@](CN)(CCc1nnno1)[C@@H]1C[C@H]2CC[C@H](N(C)C)C[C@@H]2S1

- 1: C1-N2-C3-C4 35°; N2-C3-C4-N5 170°; C3-C4-N5-H31 75°; N2-C3-C6-C7 -69°; C3-C6-C7-C8 55°; C14 on C15 equatorial; N19 on C18 equatorial; S24 on C23 equatorial, 0.000
- 2: C1-N2-C3-C4 63°; N2-C3-C4-N5 48°; C3-C4-N5-H31 87°; N2-C3-C6-C7 -179°; C3-C6-C7-C8 76°; C14 on C15 equatorial; N19 on C18 equatorial; S24 on C23 equatorial; hydrogen bond N5-H···N9 2.17 Å, 0.051
- 3: C1-N2-C3-C4 -67°; N2-C3-C4-N5 -45°; C3-C4-N5-H31 49°; N2-C3-C6-C7 165°; C3-C6-C7-C8 64°; C14 on C15 equatorial; N19 on C18 equatorial; S24 on C23 equatorial, 0.062
- 4: C1-N2-C3-C4 60°; N2-C3-C4-N5 40°; C3-C4-N5-H31 -18°; N2-C3-C6-C7 -63°; C3-C6-C7-C8 62°; C14 on C15 equatorial; N19 on C18 equatorial; S24 on C23 equatorial, 0.080
- 5: C1-N2-C3-C4 63°; N2-C3-C4-N5 41°; C3-C4-N5-H31 -24°; N2-C3-C6-C7 -61°; C3-C6-C7-C8 167°; C14 on C15 equatorial; N19 on C18 equatorial; S24 on C23 equatorial, 0.128

CN[C@@](C/N=N/c1ccccc1C(N)=O)(NC(C)=O)n1ccnn1

- 1: C1-N2-C3-C4 -174°; N2-C3-C4-N5 -178°; C3-C4-N5-N6 -105°; N5-N6-C7-C8 6°; C11-C12-C13-N14 -175°; hydrogen bond N14-H···N6 1.98 Å; hydrogen bond N16-H···N24 2.08 Å, 0.000
- 2: C1-N2-C3-C4 -59°; N2-C3-C4-N5 -163°; C3-C4-N5-N6 -94°; N5-N6-C7-C8 -27°; C11-C12-C13-N14 -170°; hydrogen bond N2-H···O19 2.12 Å; hydrogen bond N14-H···N6 1.99 Å; hydrogen bond N16-H···N6 2.29 Å, 0.186
- 3: C1-N2-C3-C4 -169°; N2-C3-C4-N5 -61°; C3-C4-N5-N6 133°; N5-N6-C7-C8 143°; C11-C12-C13-N14 -58°, 0.228
- 4: C1-N2-C3-C4 35°; N2-C3-C4-N5 47°; C3-C4-N5-N6 44°; N5-N6-C7-C8 -28°; C11-C12-C13-N14 -81°; hydrogen bond N2-H···O15 2.03 Å; hydrogen bond N14-H···O19 2.08 Å; hydrogen bond N16-H···N6 2.13 Å, 0.291
- 5: C1-N2-C3-C4 71°; N2-C3-C4-N5 -180°; C3-C4-N5-N6 131°; N5-N6-C7-C8 39°; C11-C12-C13-N14 168°; hydrogen bond N2-H···O19 1.95 Å; hydrogen bond N14-H···N6 2.01 Å, 0.331

CN[C@@H](CO)[C@H](O)c1nn[nH]n1

- 1: C1-N2-C3-C4 161°; N2-C3-C4-O5 -54°; C3-C4-O5-H20 40°; N2-C3-C6-O7 -54°; C3-C6-O7-H22 -105°; hydrogen bond O5-H···N2 2.16 Å; hydrogen bond O7-H···N9 2.16 Å, 0.000
- 2: C1-N2-C3-C4 160°; N2-C3-C4-O5 -54°; C3-C4-O5-H20 40°; N2-C3-C6-O7 -56°; C3-C6-O7-H22 -99°; hydrogen bond O5-H···N2 2.16 Å; hydrogen bond O7-H···N12 2.24 Å, 0.026
- 3: C1-N2-C3-C4 147°; N2-C3-C4-O5 55°; C3-C4-O5-H20 -64°; N2-C3-C6-O7 -58°; C3-C6-O7-H22 -48°; hydrogen bond O7-H···O5 2.04 Å, 0.052
- 4: C1-N2-C3-C4 177°; N2-C3-C4-O5 67°; C3-C4-O5-H20 -179°; N2-C3-C6-O7 -52°; C3-C6-O7-H22 -53°; hydrogen bond O7-H···O5 1.99 Å, 0.058
- 5: C1-N2-C3-C4 69°; N2-C3-C4-O5 52°; C3-C4-O5-H20 -36°; N2-C3-C6-O7 178°; C3-C6-O7-H22 172°; hydrogen bond N2-H···N9 2.29 Å; hydrogen bond O5-H···N2 2.17 Å, 0.062

CN[C@@H](CO)[C@@H]1CS1

- 1: C1-N2-C3-C4 77°; N2-C3-C4-O5 52°; C3-C4-O5-H16 -37°; N2-C3-C6-C7 151°; hydrogen bond O5-H···N2 2.17 Å, 0.000
- 2: C1-N2-C3-C4 143°; N2-C3-C4-O5 -54°; C3-C4-O5-H16 46°; N2-C3-C6-C7 30°; hydrogen bond O5-H···N2 2.22 Å, 0.051
- 3: C1-N2-C3-C4 168°; N2-C3-C4-O5 -55°; C3-C4-O5-H16 38°; N2-C3-C6-C7 162°; hydrogen bond O5-H···N2 2.18 Å, 0.067
- 4: C1-N2-C3-C4 79°; N2-C3-C4-O5 -175°; C3-C4-O5-H16 178°; N2-C3-C6-C7 152°, 0.126
- 5: C1-N2-C3-C4 160°; N2-C3-C4-O5 -53°; C3-C4-O5-H16 40°; N2-C3-C6-C7 -77°; hydrogen bond O5-H···N2 2.15 Å, 0.140

19
CN[C@@H](CO)[C@@H]1CS1 conformer 1, 0.000 eV
C 1.4589 -0.7295 1.7538
N 0.1208 -0.4858 1.2288
C 0.1183 0.1488 -0.0837
C 0.4621 -0.9089 -1.1327
O -0.3696 -2.0395 -0.9920
C -1.2468 0.7195 -0.3620
C -1.3625 1.9082 -1.2289
S -1.7043 2.2419 0.5239
H 2.0919 0.1653 1.7407
H 1.9546 -1.5040 1.1710
H 1.3798 -1.0866 2.7777
H -0.3855 0.1129 1.8681
H 0.8519 0.9668 -0.1457
H 1.5175 -1.1860 -1.0453
H 0.3072 -0.5031 -2.1322
H -0.4850 -2.1453 -0.0385
H -2.0443 -0.0097 -0.4195
H -2.2182 1.9871 -1.8829
H -0.4468 2.3479 -1.6005

19
CN[C@@H](CO)[C@@H]1CS1 conformer 2, 0.051 eV
C -1.3365 1.0773 -1.1987
N -0.3892 -0.0127 -1.0139
C -0.1919 -0.4378 0.3633
C -0.0054 -1.9515 0.3751
O -1.0751 -2.5866 -0.2846
C 0.9558 0.2316 1.0965
C 1.3997 1.6089 0.7935
S 2.5646 0.3305 0.2468
H -1.3373 1.3746 -2.2453
H -1.1329 1.9643 -0.5888
H -2.3377 0.7276 -0.9504
H 0.5084 0.1939 -1.4366
H -1.1135 -0.2136 0.9097
H 0.0188 -2.3266 1.3981
H 0.9525 -2.1896 -0.1011
H -1.1899 -2.0763 -1.0961
H 1.0555 -0.0748 2.1315
H 1.7466 2.2245 1.6106
H 0.9076 2.1365 -0.0097

19
CN[C@@H](CO)[C@@H]1CS1 conformer 3, 0.067 eV
C -1.9502 0.5749 -1.1273
N -0.6045 1.0134 -0.7760
C 0.2613 -0.0140 -0.2115
C 1.6762 0.5573 -0.2050
O 2.0493 0.9830 -1.4940
C -0.1089 -0.4896 1.1738
C 0.4366 -1.7755 1.6683
S -1.3455 -1.8086 1.3577
H -2.4756 1.4000 -1.6035
H -2.5424 0.2265 -0.2774
H -1.8783 -0.2407 -1.8446
H -0.6555 1.7935 -0.1310
H 0.2361 -0.8708 -0.8905
H 2.3907 -0.1998 0.1158
H 1.7230 1.3888 0.5122
H 1.2469 1.3715 -1.8651
H -0.2140 0.2977 1.9135
H 0.7251 -1.8472 2.7067
H 1.0298 -2.3604 0.9779

19
CN[C@@H](CO)[C@@H]1CS1 conformer 4, 0.126 eV
C 1.1898 -2.2139 -0.0445
N -0.0757 -1.5056 -0.1868
C 0.0262 -0.0771 0.0709
C 0.6118 0.6148 -1.1507
O 0.8145 1.9819 -0.8186
C -1.3414 0.4795 0.3610
C -1.4796 1.6700 1.2176
S -2.0438 0.1310 2.0053
H 1.0068 -3.2844 -0.1007
H 1.8630 -1.9557 -0.8596
H 1.7003 -1.9943 0.9013
H -0.7345 -1.8858 0.4810
H 0.6722 0.1440 0.9341
H 1.5562 0.1400 -1.4245
H -0.0837 0.5048 -1.9870
H 1.2116 2.4201 -1.5717
H -2.0568 0.3642 -0.4449
H -2.2630 2.3769 0.9881
H -0.5738 2.0894 1.6295